## Conformers of CNCCO[C@@]12CC[C@H](/C=N/[C@H]3OCCCS3)C[C@@H]1CCOC2, calculated (gas phase, atoms numbered as in the SMILES, hydrogens last, machine-learned potential, ±0.004 eV)

{"conformer": "1", "shape": "C1-N2-C3-C4 -175°; N2-C3-C4-O5 64°; C3-C4-O5-C6 -168°; C4-O5-C6-C7 136°; C8-C9-C10-N11 123°", "relative_energy_ev": 0.000}
{"conformer": "2", "shape": "C1-N2-C3-C4 67°; N2-C3-C4-O5 60°; C3-C4-O5-C6 -169°; C4-O5-C6-C7 -58°; C8-C9-C10-N11 119°", "relative_energy_ev": 0.048}
{"conformer": "3", "shape": "C1-N2-C3-C4 178°; N2-C3-C4-O5 -63°; C3-C4-O5-C6 157°; C4-O5-C6-C7 56°; C8-C9-C10-N11 116°", "relative_energy_ev": 0.122}
{"conformer": "4", "shape": "C1-N2-C3-C4 -178°; N2-C3-C4-O5 -179°; C3-C4-O5-C6 -171°; C4-O5-C6-C7 76°; C8-C9-C10-N11 130°", "relative_energy_ev": 0.130}
{"conformer": "5", "shape": "C1-N2-C3-C4 66°; N2-C3-C4-O5 -179°; C3-C4-O5-C6 -166°; C4-O5-C6-C7 -56°; C8-C9-C10-N11 -117°", "relative_energy_ev": 0.160}